**Bonds broken and formed (computed, gas phase, 298.15 K, bond dissociation enthalpies in kcal/mol, machine-learned potential, ±0.7 kcal/mol)**

O=C(Oc1ccc2nnc3n[nH]nc3c2c1)c1ccccn1 + methane (C) -> 2-methoxycarbonylpyridine (COC(=O)c1ccccn1) + c1ccc2c(c1)nnc1n[nH]nc12
Broken: O-C in O=C(Oc1ccc2nnc3n[nH]nc3c2c1)c1ccccn1 100.7, C-H in methane (C) 104.7
Formed: O-C in 2-methoxycarbonylpyridine (COC(=O)c1ccccn1) 87.5, C-H in c1ccc2c(c1)nnc1n[nH]nc12 113.1
ΔH = 205.4 - 200.6 = 4.8 kcal/mol

O=C(Oc1cccc2nccnc12)c1cnccn1 + hydrogen ([H][H]) -> O=Cc1cnccn1 + Oc1cccc2nccnc12
Broken: C-O in O=C(Oc1cccc2nccnc12)c1cnccn1 75.6, H-H in hydrogen ([H][H]) 104.1
Formed: C-H in O=Cc1cnccn1 93.1, O-H in Oc1cccc2nccnc12 91.1
ΔH = 179.7 - 184.2 = -4.5 kcal/mol